Bond strengths, calculated (isolated molecules, 298.15 K, from a machine-learned potential, ±0.5 kcal/mol):

CCNC(=O)C(N)O:

bond: radicals formed, bond dissociation enthalpy (kcal/mol)
N-H: CC[N]C(=O)C(N)O + [H], 110.9
O-H: CCNC(=O)C(N)[O] + [H], 107.4
C-N: CC[NH] + NC(O)[C]=O, 103.5
C-H: [CH2]CNC(=O)C(N)O + [H], 102.4
N-H: CCNC(=O)C([NH])O + [H], 102.1
C-N: [CH2]C + [NH]C(=O)C(N)O, 100.0
C-H: C[CH]NC(=O)C(N)O + [H], 92.8
C-O: CCNC(=O)[CH]N + [OH], 90.7
C-C: CCN[C]=O + N[CH]O, 87.8
C-H: CCNC(=O)[C](N)O + [H], 85.6
C-C: [CH3] + [CH2]NC(=O)C(N)O, 83.7
C-N: CCNC(=O)[CH]O + [NH2], 80.3

CCNC(=O)C(N)OC:

N-H: CC[N]C(=O)C(N)OC + [H], 110.3
C-H: [CH2]CNC(=O)C(N)OC + [H], 102.2
N-H: CCNC(=O)C([NH])OC + [H], 100.0
C-N: CC[NH] + COC(N)[C]=O, 99.2
C-N: [CH2]C + COC(N)C([NH])=O, 98.6
C-H: [CH2]OC(N)C(=O)NCC + [H], 97.4
C-H: C[CH]NC(=O)C(N)OC + [H], 93.7
C-H: CCNC(=O)[C](N)OC + [H], 84.9
C-C: CCN[C]=O + CO[CH]N, 83.7
C-C: [CH3] + [CH2]NC(=O)C(N)OC, 83.2
C-O: CCNC(=O)C(N)[O] + [CH3], 81.7
C-N: CCNC(=O)[CH]OC + [NH2], 81.0
C-O: CCNC(=O)[CH]N + C[O], 77.8

CCNC(=O)C(N)OC(C)=O:

N-H: CC[N]C(=O)C(N)OC(C)=O + [H], 111.2
N-H: CCNC(=O)C([NH])OC(C)=O + [H], 103.8
C-H: [CH2]CNC(=O)C(N)OC(C)=O + [H], 102.3
C-N: CC[NH] + CC(=O)OC(N)[C]=O, 101.4
C-N: [CH2]C + CC(=O)OC(N)C([NH])=O, 99.7
C-H: [CH2]C(=O)OC(N)C(=O)NCC + [H], 98.5
C-O: CCNC(=O)C(N)[O] + C[C]=O, 98.0
C-C: CCNC(=O)C(N)O[C]=O + [CH3], 93.7
C-H: C[CH]NC(=O)C(N)OC(C)=O + [H], 92.5
C-H: CCNC(=O)[C](N)OC(C)=O + [H], 90.5
C-N: CCNC(=O)[CH]OC(C)=O + [NH2], 86.4
C-C: CCN[C]=O + CC(=O)O[CH]N, 85.8
C-C: [CH3] + [CH2]NC(=O)C(N)OC(C)=O, 83.4
C-O: CCNC(=O)[CH]N + CC([O])=O, 81.2

CCNC(=O)C(N)Oc1ccccc1:

C-H: CCNC(=O)C(N)Oc1cc[c]cc1 + [H], 113.6
C-H: CCNC(=O)C(N)Oc1c[c]ccc1 + [H], 112.7
C-H: CCNC(=O)C(N)Oc1[c]cccc1 + [H], 112.6
N-H: CC[N]C(=O)C(N)Oc1ccccc1 + [H], 109.4
C-H: [CH2]CNC(=O)C(N)Oc1ccccc1 + [H], 102.3
N-H: CCNC(=O)C([NH])Oc1ccccc1 + [H], 100.7
C-N: CC[NH] + NC([C]=O)Oc1ccccc1, 99.4
C-O: CCNC(=O)C(N)[O] + [c]1ccccc1, 98.1
C-N: [CH2]C + [NH]C(=O)C(N)Oc1ccccc1, 97.9
C-H: C[CH]NC(=O)C(N)Oc1ccccc1 + [H], 92.9
C-H: CCNC(=O)[C](N)Oc1ccccc1 + [H], 83.8
C-C: CCN[C]=O + N[CH]Oc1ccccc1, 83.7
C-C: [CH3] + [CH2]NC(=O)C(N)Oc1ccccc1, 83.6
C-N: CCNC(=O)[CH]Oc1ccccc1 + [NH2], 81.6
C-O: CCNC(=O)[CH]N + [O]c1ccccc1, 57.6

CCNC(=O)C(N)SC:

N-H: CC[N]C(=O)C(N)SC + [H], 108.0
C-H: [CH2]CNC(=O)C(N)SC + [H], 102.2
N-H: CCNC(=O)C([NH])SC + [H], 100.2
C-N: CC[NH] + CSC(N)[C]=O, 99.2
C-N: [CH2]C + CSC(N)C([NH])=O, 96.4
C-H: [CH2]SC(N)C(=O)NCC + [H], 95.0
C-H: C[CH]NC(=O)C(N)SC + [H], 92.5
C-C: [CH3] + [CH2]NC(=O)C(N)SC, 84.0
C-H: CCNC(=O)[C](N)SC + [H], 79.6
C-C: CCN[C]=O + CS[CH]N, 79.6
C-N: CCNC(=O)[CH]SC + [NH2], 77.1
C-S: CCNC(=O)C(N)[S] + [CH3], 76.0
C-S: CCNC(=O)[CH]N + C[S], 61.9

CCNC(=O)C(N)c1ccc(OC)cc1:

C-H: CCNC(=O)C(N)c1[c]cc(OC)cc1 + [H], 113.2
C-H: CCNC(=O)C(N)c1c[c]c(OC)cc1 + [H], 112.5
N-H: CC[N]C(=O)C(N)c1ccc(OC)cc1 + [H], 108.7
C-H: [CH2]CNC(=O)C(N)c1ccc(OC)cc1 + [H], 102.3
C-O: CCNC(=O)C(N)c1cc[c]cc1 + C[O], 101.9
N-H: CCNC(=O)C([NH])c1ccc(OC)cc1 + [H], 101.0
C-N: CC[NH] + COc1ccc(C(N)[C]=O)cc1, 99.3
C-N: [CH2]C + COc1ccc(C(N)C([NH])=O)cc1, 97.8
C-H: [CH2]Oc1ccc(C(N)C(=O)NCC)cc1 + [H], 97.6
C-H: C[CH]NC(=O)C(N)c1ccc(OC)cc1 + [H], 93.9
C-C: CCNC(=O)[CH]N + COc1cc[c]cc1, 91.6
C-C: [CH3] + [CH2]NC(=O)C(N)c1ccc(OC)cc1, 83.4
C-H: CCNC(=O)[C](N)c1ccc(OC)cc1 + [H], 77.3
C-N: CCNC(=O)[CH]c1ccc(OC)cc1 + [NH2], 72.1
C-C: CCN[C]=O + COc1ccc([CH]N)cc1, 71.7
C-O: CCNC(=O)C(N)c1ccc([O])cc1 + [CH3], 64.3

CN(C)C(N)C(=O)NCC(=O)O:

N-H: CN(C)C(N)C(=O)[N]CC(=O)O + [H], 112.8
O-H: CN(C)C(N)C(=O)NCC([O])=O + [H], 110.5
C-O: CN(C)C(N)C(=O)NC[C]=O + [OH], 109.5
N-H: CN(C)C([NH])C(=O)NCC(=O)O + [H], 101.8
C-N: CN(C)C(N)[C]=O + [NH]CC(=O)O, 100.4
C-H: [CH2]N(C)C(N)C(=O)NCC(=O)O + [H], 96.0
C-N: CN(C)C(N)C([NH])=O + [CH2]C(=O)O, 94.8
C-H: CN(C)C(N)C(=O)N[CH]C(=O)O + [H], 85.9
C-C: [CH2]NC(=O)C(N)N(C)C + O=[C]O, 85.4
C-C: CN(C)[CH]N + O=[C]NCC(=O)O, 83.9
C-H: CN(C)[C](N)C(=O)NCC(=O)O + [H], 82.3
C-N: [CH3] + C[N]C(N)C(=O)NCC(=O)O, 81.0
C-N: CN(C)[CH]C(=O)NCC(=O)O + [NH2], 78.8
C-N: C[N]C + N[CH]C(=O)NCC(=O)O, 70.6

CN(C)C(N)C(=O)NCC(C)(C)C:

N-H: CN(C)C(N)C(=O)[N]CC(C)(C)C + [H], 111.0
C-H: [CH2]C(C)(C)CNC(=O)C(N)N(C)C + [H], 102.2
C-N: CN(C)C(N)C([NH])=O + [CH2]C(C)(C)C, 100.9
C-N: CN(C)C(N)[C]=O + CC(C)(C)C[NH], 100.8
N-H: CN(C)C([NH])C(=O)NCC(C)(C)C + [H], 100.7
C-H: CN(C)C(N)C(=O)N[CH]C(C)(C)C + [H], 96.2
C-H: [CH2]N(C)C(N)C(=O)NCC(C)(C)C + [H], 95.0
C-C: C[C](C)CNC(=O)C(N)N(C)C + [CH3], 88.7
C-H: CN(C)[C](N)C(=O)NCC(C)(C)C + [H], 84.0
C-C: CN(C)[CH]N + CC(C)(C)CN[C]=O, 83.6
C-C: [CH2]NC(=O)C(N)N(C)C + C[C](C)C, 81.4
C-N: [CH3] + C[N]C(N)C(=O)NCC(C)(C)C, 80.0
C-N: CN(C)[CH]C(=O)NCC(C)(C)C + [NH2], 77.0
C-N: C[N]C + CC(C)(C)CNC(=O)[CH]N, 70.5